## Calculated conformers (isolated molecules, atoms numbered as in the SMILES, hydrogens last, ±0.1 kcal/mol)

### C=C[C@@H](N)O/C=C\Oc1ccccc1

| conformer | shape | relative energy (kcal/mol) |
| --- | --- | --- |
| 1 | C1-C2-C3-N4 -126°; C2-C3-N4-H19 -174°; C2-C3-O5-C6 170°; C3-O5-C6-C7 -7°; C6-C7-O8-C9 138° | 0.00 |
| 2 | C1-C2-C3-N4 -108°; C2-C3-N4-H19 59°; C2-C3-O5-C6 74°; C3-O5-C6-C7 0°; C6-C7-O8-C9 -134° | 0.23 |
| 3 | C1-C2-C3-N4 119°; C2-C3-N4-H19 -176°; C2-C3-O5-C6 165°; C3-O5-C6-C7 0°; C6-C7-O8-C9 -127° | 0.61 |
| 4 | C1-C2-C3-N4 -124°; C2-C3-N4-H19 -179°; C2-C3-O5-C6 166°; C3-O5-C6-C7 159°; C6-C7-O8-C9 50° | 1.07 |
| 5 | C1-C2-C3-N4 17°; C2-C3-N4-H19 63°; C2-C3-O5-C6 166°; C3-O5-C6-C7 139°; C6-C7-O8-C9 145° | 1.14 |

### C=C[C@@H](N)O/C=C/[S@](C)=O

| conformer | shape | relative energy (kcal/mol) |
| --- | --- | --- |
| 1 | C1-C2-C3-N4 -118°; C2-C3-N4-H15 58°; C2-C3-O5-C6 82°; C3-O5-C6-C7 -8°; C6-C7-S8-C9 -128° | 0.00 |
| 2 | C1-C2-C3-N4 20°; C2-C3-N4-H15 178°; C2-C3-O5-C6 162°; C3-O5-C6-C7 -2°; C6-C7-S8-C9 116° | 0.03 |
| 3 | C1-C2-C3-N4 -118°; C2-C3-N4-H15 58°; C2-C3-O5-C6 80°; C3-O5-C6-C7 -173°; C6-C7-S8-C9 118° | 0.19 |
| 4 | C1-C2-C3-N4 -139°; C2-C3-N4-H15 56°; C2-C3-O5-C6 -70°; C3-O5-C6-C7 -175°; C6-C7-S8-C9 116° | 1.19 |
| 5 | C1-C2-C3-N4 123°; C2-C3-N4-H15 61°; C2-C3-O5-C6 167°; C3-O5-C6-C7 175°; C6-C7-S8-C9 120° | 1.52 |

### C=C[C@@H](N)O/C=C\[S@@](C)=O

| conformer | shape | relative energy (kcal/mol) |
| --- | --- | --- |
| 1 | C1-C2-C3-N4 -127°; C2-C3-N4-H15 61°; C2-C3-O5-C6 163°; C3-O5-C6-C7 155°; C6-C7-S8-C9 81° | 0.00 |
| 2 | C1-C2-C3-N4 -124°; C2-C3-N4-H15 61°; C2-C3-O5-C6 165°; C3-O5-C6-C7 156°; C6-C7-S8-C9 111° | 0.10 |
| 3 | C1-C2-C3-N4 17°; C2-C3-N4-H15 59°; C2-C3-O5-C6 79°; C3-O5-C6-C7 -166°; C6-C7-S8-C9 75° | 0.72 |
| 4 | C1-C2-C3-N4 14°; C2-C3-N4-H15 59°; C2-C3-O5-C6 -58°; C3-O5-C6-C7 -174°; C6-C7-S8-C9 74° | 0.78 |
| 5 | C1-C2-C3-N4 121°; C2-C3-N4-H15 59°; C2-C3-O5-C6 166°; C3-O5-C6-C7 154°; C6-C7-S8-C9 81° | 0.97 |

### C=C[C@@H](N)O/C=C\[S@](C)=O

| conformer | shape | relative energy (kcal/mol) |
| --- | --- | --- |
| 1 | C1-C2-C3-N4 13°; C2-C3-N4-H15 172°; C2-C3-O5-C6 -68°; C3-O5-C6-C7 -122°; C6-C7-S8-C9 177°; hydrogen bond N4-H···O10 2.23 Å | 0.00 |
| 2 | C1-C2-C3-N4 13°; C2-C3-N4-H15 -179°; C2-C3-O5-C6 -61°; C3-O5-C6-C7 -158°; C6-C7-S8-C9 -80° | 0.05 |
| 3 | C1-C2-C3-N4 19°; C2-C3-N4-H15 61°; C2-C3-O5-C6 162°; C3-O5-C6-C7 176°; C6-C7-S8-C9 -76° | 0.38 |
| 4 | C1-C2-C3-N4 -129°; C2-C3-N4-H15 -177°; C2-C3-O5-C6 158°; C3-O5-C6-C7 -179°; C6-C7-S8-C9 -83° | 0.43 |

### C=C[C@@H](N)O/C=C/[SiH3]

| conformer | shape | relative energy (kcal/mol) |
| --- | --- | --- |
| 1 | C1-C2-C3-N4 19°; C2-C3-N4-H13 59°; C2-C3-O5-C6 163°; C3-O5-C6-C7 -3° | 0.00 |
| 2 | C1-C2-C3-N4 18°; C2-C3-N4-H13 62°; C2-C3-O5-C6 161°; C3-O5-C6-C7 164° | 1.03 |
| 3 | C1-C2-C3-N4 119°; C2-C3-N4-H13 54°; C2-C3-O5-C6 164°; C3-O5-C6-C7 -1° | 1.15 |
| 4 | C1-C2-C3-N4 -129°; C2-C3-N4-H13 -178°; C2-C3-O5-C6 160°; C3-O5-C6-C7 165° | 1.19 |
| 5 | C1-C2-C3-N4 116°; C2-C3-N4-H13 176°; C2-C3-O5-C6 81°; C3-O5-C6-C7 -2° | 1.25 |

### C=C[C@@H](N)O/C=C\[SiH3]

| conformer | shape | relative energy (kcal/mol) |
| --- | --- | --- |
| 1 | C1-C2-C3-N4 18°; C2-C3-N4-H13 62°; C2-C3-O5-C6 164°; C3-O5-C6-C7 158° | 0.00 |
| 2 | C1-C2-C3-N4 -128°; C2-C3-N4-H13 62°; C2-C3-O5-C6 161°; C3-O5-C6-C7 160° | 0.04 |
| 3 | C1-C2-C3-N4 14°; C2-C3-N4-H13 60°; C2-C3-O5-C6 -61°; C3-O5-C6-C7 -162° | 0.56 |
| 4 | C1-C2-C3-N4 18°; C2-C3-N4-H13 59°; C2-C3-O5-C6 79°; C3-O5-C6-C7 -163° | 0.60 |
| 5 | C1-C2-C3-N4 124°; C2-C3-N4-H13 57°; C2-C3-O5-C6 71°; C3-O5-C6-C7 176° | 0.69 |